Geometry and vibrations of CP(C)C/C(O)=C\S(C)(=O)=O, C6H13O3PS (calculated, isolated molecules, Å, at the energy minimum)

24
CP(C)C/C(O)=C\S(C)(=O)=O C6H13O3PS
C -2.9805 0.7341 1.1470
P -1.2887 0.5691 1.8282
C -0.5153 2.1000 1.1913
C -0.6278 -0.6428 0.5783
C 0.8286 -0.8688 0.7939
O 1.1654 -1.3462 2.0156
C 1.8381 -0.6570 -0.0683
S 1.7001 -0.0398 -1.6853
C 1.5691 -1.4802 -2.7008
O 2.9514 0.5881 -1.9887
O 0.4760 0.6975 -1.8469
H -2.9603 0.9794 0.0847
H -3.5077 1.5210 1.6842
H -3.5275 -0.1968 1.2911
H 0.5522 2.0858 1.4080
H -0.6511 2.2041 0.1149
H -0.9522 2.9555 1.7051
H -0.8262 -0.2931 -0.4305
H -1.1474 -1.5898 0.7500
H 0.4134 -1.2316 2.6093
H 2.8566 -0.8481 0.2374
H 0.6578 -2.0133 -2.4440
H 2.4458 -2.1026 -2.5463
H 1.5301 -1.1241 -3.7281

Harmonic vibrations (cm^-1): 21, 45, 57, 113, 133, 186, 190, 205, 225, 231, 259, 289, 308, 320, 351, 375, 459, 500, 519, 559, 562, 692, 735, 749, 767, 799, 817, 831, 848, 901, 942, 953, 973, 976, 989, 1143, 1171, 1212, 1244, 1294, 1322, 1338, 1352, 1366, 1386, 1454, 1460, 1463, 1465, 1468, 1477, 1480, 1700, 3030, 3034, 3036, 3058, 3121, 3128, 3130, 3130, 3145, 3164, 3173, 3207, 3745
Zero-point energy: 119.8 kcal/mol
Entropy at 298.15 K (vibrations below 60 cm^-1 counted as 60): 489.5 J/(mol K)
Rotational constants (GHz): 1.412, 0.491, 0.443